## Proton affinities (computed, gas phase, 298.15 K, machine-learned potential, ±0.5 kcal/mol)

### CCc1ccc(N(C)C)nn1

ion formed: atom, proton affinity (kcal/mol)
- CCc1ccc(N(C)C)[nH+]n1: N, 237.0
- CCc1ccc(N(C)C)n[nH+]1: N, 237.0
- CCc1ccc([NH+](C)C)nn1: N, 220.2

### CCc1ccc(N)nn1

- CCc1ccc(N)n[nH+]1: N, 232.4
- CCc1ccc(N)[nH+]n1: N, 230.3
- CCc1ccc([NH3+])nn1: N, 204.7

### CCc1ccc(NC(C)=O)nn1

- CCc1ccc(NC(C)=O)[nH+]n1: N, 230.4
- CCc1ccc(NC(C)=O)n[nH+]1: N, 227.9

### CCc1ccc(OC)nn1

- CCc1ccc(OC)n[nH+]1: N, 228.7
- CCc1ccc(OC)[nH+]n1: N, 225.2
- CCc1ccc([OH+]C)nn1: O, 182.1

### CCc1ccc(S(C)(=O)=O)nn1

- CCc1ccc(S(C)(=O)=O)n[nH+]1: N, 216.0
- CCc1ccc(S(C)(=O)=O)[nH+]n1: N, 215.9
- CCc1ccc(S(C)(=O)=[OH+])nn1: O, 198.5

### CN(C)c1ccc(Br)nn1

- CN(C)c1ccc(Br)n[nH+]1: N, 228.8
- CN(C)c1ccc(Br)[nH+]n1: N, 227.2
- C[NH+](C)c1ccc(Br)nn1: N, 213.3